**Conformers, calculated (gas phase, atoms numbered as in the SMILES, hydrogens last, from a machine-learned potential, ±0.4 kJ/mol)**

C(=C/[C@H]1CS[C@H]2CCCC[C@H]2c2[nH]cnc21)/c1ncccn1

conformer,shape,energy above the lowest (kJ/mol)
1,C1-C2-C3-C4 83°; C2-C1-C17-N18 167°; S5 on C6 equatorial; C12 on C11 axial,0.0
2,C1-C2-C3-C4 85°; C2-C1-C17-N18 -9°; S5 on C6 axial; C12 on C11 equatorial,0.4
3,C1-C2-C3-C4 87°; C2-C1-C17-N18 164°; S5 on C6 equatorial; C12 on C11 axial,7.9
4,C1-C2-C3-C4 -85°; C2-C1-C17-N18 32°; S5 on C6 equatorial; C12 on C11 axial,9.3

C(=C/[C@H]1CS[C@@H]2CCCC[C@H]2c2[nH]cnc21)/c1ncccn1

conformer,shape,energy above the lowest (kJ/mol)
1,C1-C2-C3-C4 84°; C2-C1-C17-N18 169°; S5 on C6 equatorial; C12 on C11 equatorial,0.0
2,C1-C2-C3-C4 89°; C2-C1-C17-N18 -15°; S5 on C6 equatorial; C12 on C11 equatorial,4.8
3,C1-C2-C3-C4 154°; C2-C1-C17-N18 149°; S5 on C6 equatorial; C12 on C11 equatorial,12.9

C(=C/[C@H]1CS[C@@H]2CCCC[C@@H]2c2[nH]cnc21)/c1ncccn1

conformer,shape,energy above the lowest (kJ/mol)
1,C1-C2-C3-C4 89°; C2-C1-C17-N18 -16°; S5 on C6 axial; C12 on C11 equatorial,0.0
2,C1-C2-C3-C4 87°; C2-C1-C17-N18 -13°; S5 on C6 axial; C12 on C11 equatorial,0.1

C(=C/[C@H]1CSCS1)/c1nnno1

conformer,shape,energy above the lowest (kJ/mol)
1,C1-C2-C3-C4 133°; C2-C1-C8-N9 -4°,0.0
2,C1-C2-C3-C4 138°; C2-C1-C8-N9 -178°,3.5
3,C1-C2-C3-C4 130°; C2-C1-C8-N9 180°,6.2
4,C1-C2-C3-C4 100°; C2-C1-C8-N9 -14°,7.0